# Computed vibrations of CCSSCB(O)O, C3H9BO2S2 (isolated molecules, harmonic)

Frequencies (harmonic, cm-1): 30, 43, 73, 83, 152, 180, 228, 286, 338, 363, 442, 488, 537, 588, 642, 664, 748, 769, 812, 841, 989, 1031, 1048, 1056, 1083, 1093, 1170, 1276, 1298, 1373, 1414, 1430, 1459, 1469, 1498, 1510, 3041, 3048, 3049, 3100, 3114, 3117, 3133, 3818, 3850
Zero-point energy: 345.6 kJ/mol
Entropy at 298.15 K (vibrations below 60 cm^-1 counted as 60): 432.4 J/(mol K)
Rotational constants (GHz): 3.331, 0.590, 0.564